Relaxed molecules, calculated positions (Å). Atoms in the order of the SMILES, hydrogens last

| atom | x (Å) | y (Å) | z (Å) |
| --- | --- | --- | --- |
| O1 | -2.45 | 1.84 | 0.32 |
| C2 | -1.97 | 2.24 | -0.96 |
| C3 | -0.60 | 1.64 | -1.17 |
| C4 | -0.59 | 0.16 | -1.54 |
| C5 | -1.26 | -0.79 | -0.54 |
| C6 | -0.67 | -0.70 | 0.86 |
| Br7 | -1.60 | -2.00 | 2.01 |
| C8 | 0.80 | -0.95 | 0.93 |
| C9 | 1.64 | -0.03 | 1.54 |
| C10 | 3.01 | -0.27 | 1.56 |
| N11 | 3.59 | -1.34 | 1.02 |
| C12 | 2.77 | -2.23 | 0.45 |
| C13 | 1.39 | -2.09 | 0.38 |
| H14 | -3.32 | 2.22 | 0.45 |
| H15 | -2.65 | 1.90 | -1.75 |
| H16 | -1.91 | 3.33 | -1.01 |
| H17 | -0.01 | 1.82 | -0.27 |
| H18 | -0.11 | 2.19 | -1.97 |
| H19 | -1.08 | 0.03 | -2.50 |
| H20 | 0.45 | -0.16 | -1.68 |
| H21 | -2.32 | -0.58 | -0.47 |
| H22 | -1.16 | -1.82 | -0.91 |
| H23 | -0.92 | 0.25 | 1.31 |
| H24 | 1.24 | 0.87 | 1.99 |
| H25 | 3.68 | 0.44 | 2.03 |
| H26 | 3.25 | -3.11 | 0.02 |
| H27 | 0.79 | -2.85 | -0.09 |

Bonds of each atom but hydrogen, with their lengths:
O1: C2 1.42, H14 0.96
C2: O1 1.42, C3 1.51, H15 1.10, H16 1.09
C3: C2 1.51, C4 1.53, H17 1.09, H18 1.09
C4: C3 1.53, C5 1.53, H19 1.09, H20 1.10
C5: C4 1.53, C6 1.52, H21 1.08, H22 1.10
C6: C5 1.52, Br7 1.97, C8 1.49, H23 1.08
Br7: C6 1.97
C8: C6 1.49, C9 1.39, C13 1.40
C9: C8 1.39, C10 1.39, H24 1.08
C10: C9 1.39, N11 1.33, H25 1.08
N11: C10 1.33, C12 1.34
C12: N11 1.34, C13 1.39, H26 1.09
C13: C8 1.40, C12 1.39, H27 1.08

Aromatic bonds: C8:C9, C8:C13, C9:C10, C10:N11, N11:C12, C12:C13

SMILES: OCCCC[C@@H](Br)c1ccncc1

---

| atom | x (Å) | y (Å) | z (Å) |
| --- | --- | --- | --- |
| C1 | 1.03 | -1.47 | 0.74 |
| C2 | 1.46 | -0.25 | 1.02 |
| Cl3 | 2.61 | 0.05 | 2.28 |
| C4 | 1.04 | 1.02 | 0.33 |
| O5 | 0.06 | 0.79 | -0.66 |
| C6 | -1.21 | 0.63 | -0.17 |
| C7 | -2.15 | 0.02 | -0.89 |
| S8 | -1.92 | -0.69 | -2.48 |
| H9 | 0.32 | -1.62 | -0.06 |
| H10 | 1.39 | -2.33 | 1.29 |
| H11 | 1.90 | 1.46 | -0.17 |
| H12 | 0.68 | 1.74 | 1.07 |
| H13 | -1.41 | 1.04 | 0.81 |
| H14 | -3.15 | -0.05 | -0.50 |
| H15 | -0.64 | -0.33 | -2.60 |

Bonds of each atom but hydrogen, with their lengths:
C1: C2 1.32, H9 1.08, H10 1.08
C2: C1 1.32, Cl3 1.73, C4 1.51
Cl3: C2 1.73
C4: C2 1.51, O5 1.41, H11 1.09, H12 1.09
O5: C4 1.41, C6 1.37
C6: O5 1.37, C7 1.33, H13 1.08
C7: C6 1.33, S8 1.76, H14 1.08
S8: C7 1.76, H15 1.34

Double bonds: C1=C2, C6=C7

SMILES: C=C(Cl)CO/C=C\S

---

| atom | x (Å) | y (Å) | z (Å) |
| --- | --- | --- | --- |
| O1 | -0.66 | -2.63 | 1.08 |
| P2 | -0.02 | -1.67 | 1.96 |
| O3 | -0.91 | -0.95 | 3.04 |
| O4 | 1.10 | -2.24 | 2.91 |
| O5 | 0.73 | -0.50 | 1.18 |
| C6 | 0.31 | -0.15 | -0.13 |
| C7 | 1.47 | 0.41 | -0.93 |
| C8 | 0.80 | 1.25 | -2.05 |
| C9 | -0.68 | 1.39 | -1.64 |
| C10 | -0.70 | 0.99 | -0.16 |
| S11 | -2.33 | 0.62 | 0.53 |
| H12 | -1.56 | -0.39 | 2.59 |
| H13 | 1.39 | -3.11 | 2.59 |
| H14 | -0.12 | -1.03 | -0.62 |
| H15 | 2.06 | 1.05 | -0.27 |
| H16 | 2.12 | -0.37 | -1.32 |
| H17 | 1.28 | 2.23 | -2.13 |
| H18 | 0.89 | 0.77 | -3.02 |
| H19 | -1.30 | 0.69 | -2.20 |
| H20 | -1.08 | 2.39 | -1.80 |
| H21 | -0.32 | 1.80 | 0.46 |
| H22 | -2.49 | -0.56 | -0.08 |

Bonds of each atom but hydrogen, with their lengths:
O1: P2 1.45
P2: O1 1.45, O3 1.57, O4 1.58, O5 1.59
O3: P2 1.57, H12 0.97
O4: P2 1.58, H13 0.97
O5: P2 1.59, C6 1.42
C6: O5 1.42, C7 1.52, C10 1.52, H14 1.10
C7: C6 1.52, C8 1.55, H15 1.09, H16 1.09
C8: C7 1.55, C9 1.54, H17 1.09, H18 1.09
C9: C8 1.54, C10 1.53, H19 1.09, H20 1.09
C10: C6 1.52, C9 1.53, S11 1.81, H21 1.09
S11: C10 1.81, H22 1.34

Double bond: O1=P2

SMILES: O=P(O)(O)O[C@@H]1CCC[C@H]1S

---

| atom | x (Å) | y (Å) | z (Å) |
| --- | --- | --- | --- |
| O1 | 3.42 | -0.08 | -3.55 |
| P2 | 3.38 | 1.15 | -2.78 |
| O3 | 2.84 | 2.45 | -3.46 |
| O4 | 4.75 | 1.58 | -2.17 |
| O5 | 2.41 | 0.95 | -1.51 |
| P6 | 0.91 | 0.47 | -1.88 |
| O7 | 0.32 | 1.38 | -2.85 |
| O8 | 1.11 | -1.03 | -2.30 |
| O9 | 0.18 | 0.38 | -0.51 |
| C10 | 0.59 | -0.57 | 0.50 |
| O11 | 0.08 | -0.17 | 1.71 |
| C12 | -1.24 | -0.45 | 1.97 |
| C13 | -2.16 | -0.82 | 1.00 |
| C14 | -3.48 | -1.09 | 1.38 |
| C15 | -3.87 | -0.98 | 2.71 |
| C16 | -2.93 | -0.60 | 3.67 |
| C17 | -1.62 | -0.33 | 3.31 |
| H18 | 1.87 | 2.40 | -3.55 |
| H19 | 4.78 | 2.50 | -1.88 |
| H20 | 1.84 | -1.10 | -2.94 |
| H21 | 0.23 | -1.55 | 0.20 |
| H22 | 1.67 | -0.54 | 0.58 |
| H23 | -1.89 | -0.87 | -0.04 |
| H24 | -4.20 | -1.37 | 0.63 |
| H25 | -4.89 | -1.19 | 3.00 |
| H26 | -3.22 | -0.51 | 4.71 |
| H27 | -0.88 | -0.04 | 4.04 |

Bonds of each atom but hydrogen, with their lengths:
O1: P2 1.45
P2: O1 1.45, O3 1.56, O4 1.56, O5 1.61
O3: P2 1.56, H18 0.98
O4: P2 1.56, H19 0.97
O5: P2 1.61, P6 1.62
P6: O5 1.62, O7 1.46, O8 1.57, O9 1.55
O7: P6 1.46
O8: P6 1.57, H20 0.97
O9: P6 1.55, C10 1.45
C10: O9 1.45, O11 1.37, H21 1.09, H22 1.08
O11: C10 1.37, C12 1.37
C12: O11 1.37, C13 1.39, C17 1.40
C13: C12 1.39, C14 1.40, H23 1.08
C14: C13 1.40, C15 1.39, H24 1.08
C15: C14 1.39, C16 1.40, H25 1.08
C16: C15 1.40, C17 1.39, H26 1.08
C17: C12 1.40, C16 1.39, H27 1.08

Double bonds: O1=P2, P6=O7
Aromatic bonds: C12:C13, C12:C17, C13:C14, C14:C15, C15:C16, C16:C17

SMILES: O=P(O)(O)O[P@@](=O)(O)OCOc1ccccc1